Isomers of C7H10N2O2 (computed, isolated molecules, 298.15 K, machine-learned potential, ±0.2 kcal/mol):

isomer	enthalpy above the lowest of these (kcal/mol)
CC(=O)NC/C(O)=C/CC#N	0.0
CC(=O)NC/C(O)=C\CC#N	0.7